# Calculated tautomers (isolated molecules, 298.15 K, machine-learned potential, ±0.016 eV)

{"tautomer_a": "C=CCCC=C(O)O", "tautomer_b": "C=CCCCC(=O)O", "delta_h_a_to_b_ev": -1.141, "delta_g_a_to_b_ev": -1.109}
{"tautomer_a": "C=C(O)CNC", "tautomer_b": "CNCC(C)=O", "delta_h_a_to_b_ev": -0.439, "delta_g_a_to_b_ev": -0.483}
{"tautomer_a": "CNC=C(C)O", "tautomer_b": "CNCC(C)=O", "delta_h_a_to_b_ev": -0.267, "delta_g_a_to_b_ev": -0.293}
{"tautomer_a": "O=CC(O)C=C=[N+]([O-])O", "tautomer_b": "O=C(C=C[N+](=O)[O-])CO", "delta_h_a_to_b_ev": -1.899, "delta_g_a_to_b_ev": -1.844}
{"tautomer_a": "O=C(C=C=[N+]([O-])O)CO", "tautomer_b": "O=C(C=C[N+](=O)[O-])CO", "delta_h_a_to_b_ev": -1.585, "delta_g_a_to_b_ev": -1.568}
{"tautomer_a": "[O-][N+](O)=C=CC(O)=CO", "tautomer_b": "O=C(C=C[N+](=O)[O-])CO", "delta_h_a_to_b_ev": -1.886, "delta_g_a_to_b_ev": -1.824}
{"tautomer_a": "O=[N+]([O-])C=CC(O)=CO", "tautomer_b": "O=C(C=C[N+](=O)[O-])CO", "delta_h_a_to_b_ev": -0.011, "delta_g_a_to_b_ev": -0.061}
{"tautomer_a": "C=CCc1cc[nH]n1", "tautomer_b": "C=CCc1ccn[nH]1", "delta_h_a_to_b_ev": 0.001, "delta_g_a_to_b_ev": 0.003}
{"tautomer_a": "C=C(O)CC=O", "tautomer_b": "CC(=O)CC=O", "delta_h_a_to_b_ev": -0.445, "delta_g_a_to_b_ev": -0.485}
{"tautomer_a": "CC(O)=CC=O", "tautomer_b": "CC(=O)CC=O", "delta_h_a_to_b_ev": 0.210, "delta_g_a_to_b_ev": 0.138}
{"tautomer_a": "C=C(O)C=CO", "tautomer_b": "CC(=O)CC=O", "delta_h_a_to_b_ev": -0.531, "delta_g_a_to_b_ev": -0.595}
{"tautomer_a": "CC(=O)C=CO", "tautomer_b": "CC(=O)CC=O", "delta_h_a_to_b_ev": 0.217, "delta_g_a_to_b_ev": 0.166}
{"tautomer_a": "COCC=C(O)Cl", "tautomer_b": "COCCC(=O)Cl", "delta_h_a_to_b_ev": -0.734, "delta_g_a_to_b_ev": -0.746}
{"tautomer_a": "CS(=O)C=C(O)S", "tautomer_b": "CS(=O)CC(=O)S", "delta_h_a_to_b_ev": -0.449, "delta_g_a_to_b_ev": -0.440}
{"tautomer_a": "CS(=O)CC(O)=S", "tautomer_b": "CS(=O)CC(=O)S", "delta_h_a_to_b_ev": -0.119, "delta_g_a_to_b_ev": -0.146}
{"tautomer_a": "CN(C)CNC=[N+]([O-])O", "tautomer_b": "CN(C)CNC[N+](=O)[O-]", "delta_h_a_to_b_ev": -0.479, "delta_g_a_to_b_ev": -0.460}
{"tautomer_a": "CN(C)C=[N+]([O-])O", "tautomer_b": "CN(C)C[N+](=O)[O-]", "delta_h_a_to_b_ev": -0.586, "delta_g_a_to_b_ev": -0.561}
{"tautomer_a": "CC#CC(CS)=NO", "tautomer_b": "CC#CC(CS)N=O", "delta_h_a_to_b_ev": 0.817, "delta_g_a_to_b_ev": 0.799}
{"tautomer_a": "C#CCC(CCl)=NO", "tautomer_b": "C#CCC(CCl)N=O", "delta_h_a_to_b_ev": 0.685, "delta_g_a_to_b_ev": 0.686}
{"tautomer_a": "OC(S)=CC(O)=CCl", "tautomer_b": "O=C(S)CC(=O)CCl", "delta_h_a_to_b_ev": -0.732, "delta_g_a_to_b_ev": -0.747}
{"tautomer_a": "OC(=S)CC(O)=CCl", "tautomer_b": "O=C(S)CC(=O)CCl", "delta_h_a_to_b_ev": -0.502, "delta_g_a_to_b_ev": -0.529}
{"tautomer_a": "O=C(CCl)CC(O)=S", "tautomer_b": "O=C(S)CC(=O)CCl", "delta_h_a_to_b_ev": -0.225, "delta_g_a_to_b_ev": -0.226}
{"tautomer_a": "O=C(S)CC(O)=CCl", "tautomer_b": "O=C(S)CC(=O)CCl", "delta_h_a_to_b_ev": -0.315, "delta_g_a_to_b_ev": -0.327}